## Bond lengths and angles, calculated (gas phase, atoms numbered as in the SMILES, hydrogens last)

### CO/C(Cc1ccc(OC)cc1)=N/CP(C)C

bond,length (Å)
C1-O2,1.426
O2-C3,1.353
C3-C4,1.510
C4-C5,1.511
C5:C6,1.396
C6:C7,1.385
C7:C8,1.395
C8-O9,1.360
O9-C10,1.414
C8:C11,1.393
C11:C12,1.393
C3=N13,1.266
N13-C14,1.447
C14-P15,1.856
P15-C16,1.836
P15-C17,1.840
C12:C5,1.390

angle,value (degrees)
C1-O2-C3,115.4
O2-C3-C4,110.3
O2-C3-N13,120.3
C4-C3-N13,129.4
C3-C4-C5,112.1
C4-C5-C6,121.0
C4-C5-C12,120.9
C6-C5-C12,118.1
C5-C6-C7,121.2
C6-C7-C8,120.0
C7-C8-O9,115.9
C7-C8-C11,119.6
O9-C8-C11,124.5
C8-O9-C10,116.9

### CO[C@H]1C[C@@H](S(N)(=O)=O)CC[C@@](NN)(NC(C)=O)C1

bond,length (Å)
C1-O2,1.411
O2-C3,1.419
C3-C4,1.522
C4-C5,1.526
C5-S6,1.787
S6-N7,1.647
S6=O8,1.431
S6=O9,1.430
C5-C10,1.532
C10-C11,1.528
C11-C12,1.533
C12-N13,1.458
N13-N14,1.429
C12-N15,1.473
N15-C16,1.355
C16-C17,1.509
C16=O18,1.225
C12-C19,1.524
C19-C3,1.526

angle,value (degrees)
C1-O2-C3,112.6
O2-C3-C4,105.3
O2-C3-C19,110.6
C4-C3-C19,112.1
C3-C4-C5,114.5
C4-C5-S6,109.6
C4-C5-C10,116.8
S6-C5-C10,107.3
C5-S6-N7,103.2
C5-S6-O8,108.0
C5-S6-O9,107.9
N7-S6-O8,108.3
N7-S6-O9,106.9
O8-S6-O9,121.1